Bond lengths and angles (computed, gas phase, atoms numbered as in the SMILES, hydrogens last)

OCc1ccc(F)cc1/C=N/O

{"bond": "O1-C2", "length_angstrom": 1.414}
{"bond": "C2-C3", "length_angstrom": 1.508}
{"bond": "C3:C4", "length_angstrom": 1.392}
{"bond": "C4:C5", "length_angstrom": 1.390}
{"bond": "C5:C6", "length_angstrom": 1.380}
{"bond": "C6-F7", "length_angstrom": 1.341}
{"bond": "C6:C8", "length_angstrom": 1.380}
{"bond": "C8:C9", "length_angstrom": 1.398}
{"bond": "C9-C10", "length_angstrom": 1.465}
{"bond": "C10=N11", "length_angstrom": 1.278}
{"bond": "N11-O12", "length_angstrom": 1.395}
{"bond": "C9:C3", "length_angstrom": 1.409}

{"angle": "O1-C2-C3", "value_degrees": 113.3}
{"angle": "C2-C3-C4", "value_degrees": 118.7}
{"angle": "C2-C3-C9", "value_degrees": 123.1}
{"angle": "C4-C3-C9", "value_degrees": 118.2}
{"angle": "C3-C4-C5", "value_degrees": 122.4}
{"angle": "C4-C5-C6", "value_degrees": 117.9}
{"angle": "C5-C6-F7", "value_degrees": 119.3}
{"angle": "C5-C6-C8", "value_degrees": 122.0}
{"angle": "F7-C6-C8", "value_degrees": 118.8}
{"angle": "C6-C8-C9", "value_degrees": 119.7}
{"angle": "C8-C9-C10", "value_degrees": 115.3}
{"angle": "C8-C9-C3", "value_degrees": 119.8}
{"angle": "C10-C9-C3", "value_degrees": 124.9}
{"angle": "C9-C10-N11", "value_degrees": 123.1}

OCc1ccc(F)cc1/C=N\O

{"bond": "O1-C2", "length_angstrom": 1.418}
{"bond": "C2-C3", "length_angstrom": 1.507}
{"bond": "C3:C4", "length_angstrom": 1.396}
{"bond": "C4:C5", "length_angstrom": 1.386}
{"bond": "C5:C6", "length_angstrom": 1.384}
{"bond": "C6-F7", "length_angstrom": 1.342}
{"bond": "C6:C8", "length_angstrom": 1.378}
{"bond": "C8:C9", "length_angstrom": 1.398}
{"bond": "C9-C10", "length_angstrom": 1.481}
{"bond": "C10=N11", "length_angstrom": 1.277}
{"bond": "N11-O12", "length_angstrom": 1.404}
{"bond": "C9:C3", "length_angstrom": 1.398}

{"angle": "O1-C2-C3", "value_degrees": 112.0}
{"angle": "C2-C3-C4", "value_degrees": 118.6}
{"angle": "C2-C3-C9", "value_degrees": 122.8}
{"angle": "C4-C3-C9", "value_degrees": 118.6}
{"angle": "C3-C4-C5", "value_degrees": 121.8}
{"angle": "C4-C5-C6", "value_degrees": 118.1}
{"angle": "C5-C6-F7", "value_degrees": 119.0}
{"angle": "C5-C6-C8", "value_degrees": 122.2}
{"angle": "F7-C6-C8", "value_degrees": 118.8}
{"angle": "C6-C8-C9", "value_degrees": 119.1}
{"angle": "C8-C9-C10", "value_degrees": 116.5}
{"angle": "C8-C9-C3", "value_degrees": 120.3}
{"angle": "C10-C9-C3", "value_degrees": 123.3}
{"angle": "C9-C10-N11", "value_degrees": 128.5}

OCc1ccc(NCc2nn[nH]n2)cn1

{"bond": "O1-C2", "length_angstrom": 1.403}
{"bond": "C2-C3", "length_angstrom": 1.511}
{"bond": "C3:C4", "length_angstrom": 1.397}
{"bond": "C4:C5", "length_angstrom": 1.378}
{"bond": "C5:C6", "length_angstrom": 1.401}
{"bond": "C6-N7", "length_angstrom": 1.397}
{"bond": "N7-C8", "length_angstrom": 1.449}
{"bond": "C8-C9", "length_angstrom": 1.496}
{"bond": "C9:N10", "length_angstrom": 1.355}
{"bond": "N10:N11", "length_angstrom": 1.307}
{"bond": "N11:N12", "length_angstrom": 1.317}
{"bond": "N12:N13", "length_angstrom": 1.323}
{"bond": "C6:C14", "length_angstrom": 1.392}
{"bond": "C14:N15", "length_angstrom": 1.340}
{"bond": "N15:C3", "length_angstrom": 1.325}
{"bond": "N13:C9", "length_angstrom": 1.325}

{"angle": "O1-C2-C3", "value_degrees": 111.8}
{"angle": "C2-C3-C4", "value_degrees": 121.9}
{"angle": "C2-C3-N15", "value_degrees": 116.2}
{"angle": "C4-C3-N15", "value_degrees": 121.8}
{"angle": "C3-C4-C5", "value_degrees": 119.1}
{"angle": "C4-C5-C6", "value_degrees": 119.6}
{"angle": "C5-C6-N7", "value_degrees": 119.6}
{"angle": "C5-C6-C14", "value_degrees": 117.2}
{"angle": "N7-C6-C14", "value_degrees": 123.1}
{"angle": "C6-N7-C8", "value_degrees": 119.1}
{"angle": "N7-C8-C9", "value_degrees": 113.4}
{"angle": "C8-C9-N10", "value_degrees": 122.8}
{"angle": "C8-C9-N13", "value_degrees": 124.9}
{"angle": "N10-C9-N13", "value_degrees": 112.3}

OCc1ccc(NO)c(CC2CCCCC2)c1

{"bond": "O1-C2", "length_angstrom": 1.425}
{"bond": "C2-C3", "length_angstrom": 1.501}
{"bond": "C3:C4", "length_angstrom": 1.389}
{"bond": "C4:C5", "length_angstrom": 1.392}
{"bond": "C5:C6", "length_angstrom": 1.389}
{"bond": "C6-N7", "length_angstrom": 1.415}
{"bond": "N7-O8", "length_angstrom": 1.423}
{"bond": "C6:C9", "length_angstrom": 1.408}
{"bond": "C9-C10", "length_angstrom": 1.504}
{"bond": "C10-C11", "length_angstrom": 1.534}
{"bond": "C11-C12", "length_angstrom": 1.526}
{"bond": "C12-C13", "length_angstrom": 1.525}
{"bond": "C13-C14", "length_angstrom": 1.525}
{"bond": "C14-C15", "length_angstrom": 1.525}
{"bond": "C15-C16", "length_angstrom": 1.525}
{"bond": "C9:C17", "length_angstrom": 1.389}
{"bond": "C17:C3", "length_angstrom": 1.396}
{"bond": "C16-C11", "length_angstrom": 1.527}

{"angle": "O1-C2-C3", "value_degrees": 112.6}
{"angle": "C2-C3-C4", "value_degrees": 121.3}
{"angle": "C2-C3-C17", "value_degrees": 120.4}
{"angle": "C4-C3-C17", "value_degrees": 118.3}
{"angle": "C3-C4-C5", "value_degrees": 120.9}
{"angle": "C4-C5-C6", "value_degrees": 119.9}
{"angle": "C5-C6-N7", "value_degrees": 121.2}
{"angle": "C5-C6-C9", "value_degrees": 120.4}
{"angle": "N7-C6-C9", "value_degrees": 118.3}
{"angle": "C6-N7-O8", "value_degrees": 111.8}
{"angle": "C6-C9-C10", "value_degrees": 121.5}
{"angle": "C6-C9-C17", "value_degrees": 118.1}
{"angle": "C10-C9-C17", "value_degrees": 120.4}
{"angle": "C9-C10-C11", "value_degrees": 114.1}

OCc1ccc(Oc2ccccc2)c(/N=C\c2ncsn2)c1

{"bond": "O1-C2", "length_angstrom": 1.420}
{"bond": "C2-C3", "length_angstrom": 1.505}
{"bond": "C3:C4", "length_angstrom": 1.396}
{"bond": "C4:C5", "length_angstrom": 1.387}
{"bond": "C5:C6", "length_angstrom": 1.387}
{"bond": "C6-O7", "length_angstrom": 1.380}
{"bond": "O7-C8", "length_angstrom": 1.377}
{"bond": "C8:C9", "length_angstrom": 1.388}
{"bond": "C9:C10", "length_angstrom": 1.393}
{"bond": "C10:C11", "length_angstrom": 1.389}
{"bond": "C11:C12", "length_angstrom": 1.393}
{"bond": "C12:C13", "length_angstrom": 1.387}
{"bond": "C6:C14", "length_angstrom": 1.397}
{"bond": "C14-N15", "length_angstrom": 1.407}
{"bond": "N15=C16", "length_angstrom": 1.273}
{"bond": "C16-C17", "length_angstrom": 1.477}
{"bond": "C17:N18", "length_angstrom": 1.368}
{"bond": "N18:C19", "length_angstrom": 1.305}
{"bond": "C19:S20", "length_angstrom": 1.707}
{"bond": "S20:N21", "length_angstrom": 1.641}
{"bond": "C14:C22", "length_angstrom": 1.395}
{"bond": "C22:C3", "length_angstrom": 1.389}
{"bond": "C13:C8", "length_angstrom": 1.391}
{"bond": "N21:C17", "length_angstrom": 1.319}

{"angle": "O1-C2-C3", "value_degrees": 112.9}
{"angle": "C2-C3-C4", "value_degrees": 120.3}
{"angle": "C2-C3-C22", "value_degrees": 120.5}
{"angle": "C4-C3-C22", "value_degrees": 119.2}
{"angle": "C3-C4-C5", "value_degrees": 120.1}
{"angle": "C4-C5-C6", "value_degrees": 120.2}
{"angle": "C5-C6-O7", "value_degrees": 118.7}
{"angle": "C5-C6-C14", "value_degrees": 120.7}
{"angle": "O7-C6-C14", "value_degrees": 120.5}
{"angle": "C6-O7-C8", "value_degrees": 118.1}
{"angle": "O7-C8-C9", "value_degrees": 123.3}
{"angle": "O7-C8-C13", "value_degrees": 115.7}
{"angle": "C9-C8-C13", "value_degrees": 121.0}
{"angle": "C8-C9-C10", "value_degrees": 118.9}

OCc1ccc2ccc3cnccc3c2c1

{"bond": "O1-C2", "length_angstrom": 1.414}
{"bond": "C2-C3", "length_angstrom": 1.509}
{"bond": "C3:C4", "length_angstrom": 1.407}
{"bond": "C4:C5", "length_angstrom": 1.374}
{"bond": "C5:C6", "length_angstrom": 1.410}
{"bond": "C6:C7", "length_angstrom": 1.434}
{"bond": "C7:C8", "length_angstrom": 1.355}
{"bond": "C8:C9", "length_angstrom": 1.430}
{"bond": "C9:C10", "length_angstrom": 1.410}
{"bond": "C10:N11", "length_angstrom": 1.318}
{"bond": "N11:C12", "length_angstrom": 1.351}
{"bond": "C12:C13", "length_angstrom": 1.376}
{"bond": "C13:C14", "length_angstrom": 1.408}
{"bond": "C14:C15", "length_angstrom": 1.449}
{"bond": "C15:C16", "length_angstrom": 1.409}
{"bond": "C16:C3", "length_angstrom": 1.378}
{"bond": "C15:C6", "length_angstrom": 1.412}
{"bond": "C14:C9", "length_angstrom": 1.408}

{"angle": "O1-C2-C3", "value_degrees": 113.9}
{"angle": "C2-C3-C4", "value_degrees": 119.5}
{"angle": "C2-C3-C16", "value_degrees": 121.1}
{"angle": "C4-C3-C16", "value_degrees": 119.4}
{"angle": "C3-C4-C5", "value_degrees": 120.4}
{"angle": "C4-C5-C6", "value_degrees": 120.8}
{"angle": "C5-C6-C7", "value_degrees": 120.7}
{"angle": "C5-C6-C15", "value_degrees": 119.1}
{"angle": "C7-C6-C15", "value_degrees": 120.2}
{"angle": "C6-C7-C8", "value_degrees": 120.9}
{"angle": "C7-C8-C9", "value_degrees": 120.3}
{"angle": "C8-C9-C10", "value_degrees": 121.1}
{"angle": "C8-C9-C14", "value_degrees": 120.5}
{"angle": "C10-C9-C14", "value_degrees": 118.4}